Calculated positions (Å), relaxed positions (Å), forces (eV/Å, ±0.009) and work on the way back, half of force times distance (eV), a distorted molecule. Atoms in the order of the SMILES, hydrogens last

# C#CNC(=O)NCOC

atom,x (Å),y (Å),z (Å),x0 (Å),y0 (Å),z0 (Å),Fx (eV/Å),Fy (eV/Å),Fz (eV/Å),work (eV)
C1,-0.83,3.44,-0.07,-0.83,3.44,-0.07,0.00,0.04,0.04,0.00
C2,-0.73,2.48,-0.79,-0.73,2.48,-0.79,0.01,-0.06,-0.02,0.00
N3,-0.59,1.38,-1.54,-0.59,1.38,-1.54,0.04,-0.02,-0.11,0.00
C4,0.10,0.23,-1.17,0.10,0.23,-1.17,-0.50,0.67,-0.39,0.00
O5,0.17,-0.71,-1.93,0.17,-0.71,-1.93,-0.05,0.00,0.02,0.00
N6,0.67,0.29,0.06,0.67,0.29,0.06,-1.62,0.22,-1.64,0.00
C7,1.15,-0.92,0.54,1.32,-0.85,0.65,6.99,3.41,5.59,1.02
O8,0.53,-1.53,1.58,0.53,-1.53,1.58,-1.71,-0.86,-0.72,0.00
C9,-0.54,-2.23,0.97,-0.54,-2.23,0.97,-0.80,-0.71,0.63,0.00
H10,-0.93,4.30,0.55,-0.93,4.30,0.55,0.00,0.00,-0.01,0.00
H11,-0.99,1.35,-2.47,-0.99,1.35,-2.47,0.00,0.03,-0.03,0.00
H12,0.48,1.09,0.64,0.48,1.09,0.64,0.12,-0.19,0.22,0.00
H13,1.63,-1.50,-0.17,1.63,-1.50,-0.17,-0.10,-1.38,-1.73,0.00
H14,2.19,-0.51,1.21,2.19,-0.51,1.21,-2.24,-1.11,-1.84,0.00
H15,-1.26,-1.54,0.52,-1.26,-1.54,0.52,-0.02,0.01,0.01,0.00
H16,-1.04,-2.79,1.76,-1.04,-2.79,1.76,-0.13,-0.06,-0.07,0.00
H17,-0.18,-2.91,0.20,-0.18,-2.91,0.20,0.00,0.01,0.04,0.00

Sum of the work: 1.02 eV. Energy above the relaxed shape: 1.19 eV